**Calculated conformers (isolated molecules, atoms numbered as in the SMILES, hydrogens last, ±0.1 kcal/mol)**

**C=CCNC(=O)[C@H](CC(=O)O)C(C)(C)C**

conformer	shape	ΔE (kcal/mol)
1	C1-C2-C3-N4 5°; C2-C3-N4-C5 -105°; C3-N4-C5-O6 -3°; N4-C5-C7-C8 -129°; C5-C7-C8-C9 73°	0.00
2	C1-C2-C3-N4 -122°; C2-C3-N4-C5 -101°; C3-N4-C5-O6 -10°; N4-C5-C7-C8 -130°; C5-C7-C8-C9 67°	0.56
3	C1-C2-C3-N4 -121°; C2-C3-N4-C5 -86°; C3-N4-C5-O6 -8°; N4-C5-C7-C8 -126°; C5-C7-C8-C9 70°	0.58
4	C1-C2-C3-N4 6°; C2-C3-N4-C5 -111°; C3-N4-C5-O6 0°; N4-C5-C7-C8 -142°; C5-C7-C8-C9 -81°; hydrogen bond O11-H···O6 1.67 Å	2.07
5	C1-C2-C3-N4 121°; C2-C3-N4-C5 101°; C3-N4-C5-O6 6°; N4-C5-C7-C8 -134°; C5-C7-C8-C9 145°	2.68

**C=CCNC(=O)[C@H](CC(C)(C)C)c1ccccc1**

conformer	shape	ΔE (kcal/mol)
1	C1-C2-C3-N4 122°; C2-C3-N4-C5 85°; C3-N4-C5-O6 11°; N4-C5-C7-C8 -149°; C5-C7-C8-C9 82°	0.00
2	C1-C2-C3-N4 -121°; C2-C3-N4-C5 -128°; C3-N4-C5-O6 2°; N4-C5-C7-C8 -146°; C5-C7-C8-C9 80°	0.22
3	C1-C2-C3-N4 -122°; C2-C3-N4-C5 -100°; C3-N4-C5-O6 -3°; N4-C5-C7-C8 -147°; C5-C7-C8-C9 80°	0.25
4	C1-C2-C3-N4 -119°; C2-C3-N4-C5 -154°; C3-N4-C5-O6 8°; N4-C5-C7-C8 -149°; C5-C7-C8-C9 82°	0.29
5	C1-C2-C3-N4 7°; C2-C3-N4-C5 -123°; C3-N4-C5-O6 2°; N4-C5-C7-C8 -147°; C5-C7-C8-C9 80°	0.34